Geometry and vibrations of N#CCCSSCc1ccc(F)cc1, C10H10FNS2 (calculated, isolated molecules, Å, at the energy minimum)

Harmonic vibrations (cm^-1): 32, 46, 63, 70, 91, 127, 160, 181, 217, 243, 308, 317, 366, 378, 421, 427, 479, 533, 540, 566, 644, 672, 684, 742, 768, 817, 832, 855, 859, 890, 935, 959, 978, 980, 1033, 1042, 1109, 1159, 1170, 1178, 1226, 1230, 1265, 1266, 1312, 1320, 1338, 1360, 1447, 1466, 1475, 1482, 1551, 1641, 1656, 2299, 3057, 3061, 3078, 3109, 3125, 3144, 3180, 3194, 3215, 3221
Zero-point energy: 470 kJ/mol
Entropy at 298.15 K (vibrations below 60 cm^-1 counted as 60): 501.2 J/(mol K)
Rotational constants (GHz): 0.671, 0.470, 0.325

24
N#CCCSSCc1ccc(F)cc1 C10H10FNS2
C 1.573 2.396 -0.670
S -1.027 1.221 -2.085
H 2.685 -0.496 0.764
H -1.859 -2.591 -1.462
H 1.389 -0.902 -1.312
C 0.940 -1.111 -0.351
N 2.618 1.944 -0.868
C -0.218 -1.606 2.133
C -0.371 -1.577 -0.284
C -1.184 -1.737 -1.528
H -0.642 -1.795 3.109
S -2.311 -0.327 -1.838
H -0.553 -1.859 -2.406
H 0.271 3.444 0.569
C 0.244 2.949 -0.401
F 1.779 -0.916 3.153
C -0.939 -1.823 0.968
C -0.845 1.877 -0.396
H -1.789 2.320 -0.087
C 1.677 -0.879 0.807
C 1.080 -1.133 2.027
H -0.586 1.065 0.279
H -1.960 -2.177 1.032
H 0.030 3.712 -1.151